## Reaction thermochemistry (calculated, isolated molecules, 298.15 K, machine-learned potential, ±0.6 kcal/mol)

| reaction | type | heat of reaction (kcal/mol) |
| --- | --- | --- |
| FC(F)CCCC(F)F + ClCl = FC(F)CC(Cl)CC(F)F + Cl | chlorination of a saturated carbon | -30.0 |